## Calculated reaction thermochemistry (isolated molecules, 298.15 K, ±0.8 kcal/mol)

reaction: reaction enthalpy (kcal/mol)
O=C(CCl)CCc1ccccc1 + ClCl ⇌ O=C(CCl)CC(Cl)c1ccccc1 + Cl: -28.9
O=C(CCl)CCc1ccccc1 + C ⇌ CC(=O)CCl + CCc1ccccc1: 3.1
O=C(CCl)CCc1ccccc1 + [H][H] ⇌ OC(CCl)CCc1ccccc1: -18.5
O=C(CCl)CCc1ccccc1 + CO ⇌ COC(O)(CCl)CCc1ccccc1: -11.6
CCc1cc(P(C)C)ccc1C(=O)Nc1ccc(F)nn1 + O[N+](=O)[O-] ⇌ CCc1c(C(=O)Nc2ccc(F)nn2)ccc(P(C)C)c1[N+](=O)[O-] + O: -24.6
CCc1cc(P(C)C)ccc1C(=O)Nc1ccc(F)nn1 + ClCl ⇌ CCc1cc(P(C)CCl)ccc1C(=O)Nc1ccc(F)nn1 + Cl: -25.5
CCc1cc(P(C)C)ccc1C(=O)Nc1ccc(F)nn1 + ClCl ⇌ CCc1cc(P(C)C)cc(Cl)c1C(=O)Nc1ccc(F)nn1 + Cl: -27.7
CCc1cc(P(C)C)ccc1C(=O)Nc1ccc(F)nn1 + ClCl ⇌ CCc1cc(P(C)C)c(Cl)cc1C(=O)Nc1ccc(F)nn1 + Cl: -28.7
CCOC(=O)NCSC + O ⇌ CCOC(=O)O + CSCN: 8.0
CCOC(=O)NCSC + O ⇌ CCO + CSCNC(=O)O: 4.4
CCOC(=O)NCSC + ClCl ⇌ CSCNC(=O)OCCCl + Cl: -27.5
CCOC(=O)NCSC + C ⇌ CC + COC(=O)NCSC: 5.8
COc1cc(NC(C)=O)nc(C(F)F)c1C + ClCl ⇌ COc1cc(NC(C)=O)nc(C(F)(F)Cl)c1C + Cl: -27.2
COc1cc(NC(C)=O)nc(C(F)F)c1C + O ⇌ CC(=O)O + COc1cc(N)nc(C(F)F)c1C: 2.7
COc1cc(NC(C)=O)nc(C(F)F)c1C + O[N+](=O)[O-] ⇌ COc1c(C)c(C(F)F)nc(NC(C)=O)c1[N+](=O)[O-] + O: -14.3
COc1cc(NC(C)=O)nc(C(F)F)c1C + ClCl ⇌ COc1cc(NC(=O)CCl)nc(C(F)F)c1C + Cl: -26.2
CC(=O)c1ncc(C(F)(F)F)cn1 + CN ⇌ CN=C(C)c1ncc(C(F)(F)F)cn1 + O: -2.3
CC(=O)c1ncc(C(F)(F)F)cn1 + [H][H] ⇌ CC(O)c1ncc(C(F)(F)F)cn1: -20.2
CC(=O)c1ncc(C(F)(F)F)cn1 + ClCl ⇌ O=C(CCl)c1ncc(C(F)(F)F)cn1 + Cl: -24.0
CC(=O)c1ncc(C(F)(F)F)cn1 + O ⇌ CC(O)(O)c1ncc(C(F)(F)F)cn1: -8.8
CC(C)(C)C(CCO)C(=O)NCF + O ⇌ CC(C)(C)C(CCO)C(=O)O + NCF: 3.0
CC(C)(C)C(CCO)C(=O)NCF + C ⇌ CC(C)(C)CC(=O)NCF + CCCO: 4.7
CC(C)(C)C(CCO)C(=O)NCF + ClCl ⇌ CC(C)(CCl)C(CCO)C(=O)NCF + Cl: -27.0
CC(C)(C)C(CCO)C(=O)NCF ⇌ CC(C)(C)C(CC=O)C(=O)NCF + [H][H]: 16.9
CCNC(=O)c1cccc(-c2ccccc2)c1 + O ⇌ CCN + O=C(O)c1cccc(-c2ccccc2)c1: 5.8
CCNC(=O)c1cccc(-c2ccccc2)c1 + ClCl ⇌ CCNC(=O)c1cccc(-c2ccc(Cl)cc2)c1 + Cl: -29.4
CCNC(=O)c1cccc(-c2ccccc2)c1 + ClCl ⇌ O=C(NCCCl)c1cccc(-c2ccccc2)c1 + Cl: -29.4
CCNC(=O)c1cccc(-c2ccccc2)c1 + C ⇌ CCNC=O + Cc1cccc(-c2ccccc2)c1: 8.5
CCCOC(=O)CN=[N+]=[N-] + C ⇌ CC + CCOC(=O)CN=[N+]=[N-]: 2.5
CCCOC(=O)CN=[N+]=[N-] + O ⇌ CCCO + [N-]=[N+]=NCC(=O)O: 5.2
CCCOC(=O)CN=[N+]=[N-] + ClCl ⇌ CC(Cl)COC(=O)CN=[N+]=[N-] + Cl: -30.3
CCCOC(=O)CN=[N+]=[N-] + C#C ⇌ CCCOC(=O)Cn1ccnn1: -65.4
C(=Nc1ccccc1)C1CCc2ccccc2S1 + O[N+](=O)[O-] ⇌ O=[N+]([O-])c1ccc2c(c1)SC(C=Nc1ccccc1)CC2 + O: -30.8
C(=Nc1ccccc1)C1CCc2ccccc2S1 + ClCl ⇌ ClC1CC(C=Nc2ccccc2)Sc2ccccc21 + Cl: -29.9
C(=Nc1ccccc1)C1CCc2ccccc2S1 + ClCl ⇌ Clc1cccc2c1CCC(C=Nc1ccccc1)S2 + Cl: -29.8
C(=Nc1ccccc1)C1CCc2ccccc2S1 + ClCl ⇌ ClC1(C=Nc2ccccc2)CCc2ccccc2S1 + Cl: -28.9
CC(C)(CCl)c1ccccc1 + ClCl ⇌ CC(C)(CCl)c1ccc(Cl)cc1 + Cl: -29.4
CC(C)(CCl)c1ccccc1 + C ⇌ CC + CC(CCl)c1ccccc1: 3.4
CC(C)(CCl)c1ccccc1 + ClCl ⇌ CC(CCl)(CCl)c1ccccc1 + Cl: -27.6
CC(C)(CCl)c1ccccc1 + ClCl ⇌ CC(C)(CCl)c1ccccc1Cl + Cl: -26.3
C=Cc1ccnc(-c2ccccc2)c1 + O ⇌ OCCc1ccnc(-c2ccccc2)c1: -7.8
C=Cc1ccnc(-c2ccccc2)c1 + Br ⇌ BrCCc1ccnc(-c2ccccc2)c1: -15.1
C=Cc1ccnc(-c2ccccc2)c1 + Cl ⇌ ClCCc1ccnc(-c2ccccc2)c1: -12.9
C=Cc1ccnc(-c2ccccc2)c1 + Cl ⇌ CC(Cl)c1ccnc(-c2ccccc2)c1: -14.0
C#CC(=O)C(=CC=C)CF + [H][H] ⇌ C#CC(=O)C(CF)CC=C: -23.2
C#CC(=O)C(=CC=C)CF + O ⇌ C#CC(O)(O)C(=CC=C)CF: -0.6
C#CC(=O)C(=CC=C)CF + Cl ⇌ C#CC(=O)C(=CCCCl)CF: -11.0
C#CC(=O)C(=CC=C)CF + NO ⇌ C#CC(=NO)C(=CC=C)CF + O: -12.7